## Geometry (calculated, gas phase, Å, at the energy minimum)

### CNc1cc(O[C@@H](C)O)cc([N+](=O)[O-])c1C(C)C, C12H18N2O4

Rotational constants (GHz): 0.564, 0.292, 0.209

36
C12H18N2O4
N 0.525 -1.850 1.622
H 0.457 -0.817 3.480
C 0.123 -1.746 3.008
C -0.428 1.266 -1.026
C -3.724 3.571 0.446
H 1.045 -3.650 -0.007
H 3.860 -2.542 -0.769
N 1.163 0.482 -2.642
H -3.437 4.049 1.382
H 0.545 -2.587 3.551
H -4.442 2.784 0.664
H 3.637 -0.811 -0.488
H -0.961 -1.805 3.096
C 1.222 -3.268 -1.010
H 0.270 -3.282 -1.539
C 0.871 -0.787 -0.539
C 1.826 -1.861 -1.030
C -0.678 0.159 1.094
H -2.748 2.488 -1.155
O -1.569 3.980 -0.573
C -1.025 1.182 0.219
H 1.901 -3.954 -1.517
O 0.443 0.630 -3.618
H -4.184 4.310 -0.206
C 3.192 -1.794 -0.342
H 2.021 -1.648 -2.079
C 0.507 0.285 -1.340
H -1.160 0.141 2.059
C -2.501 2.998 -0.223
H 1.426 -2.269 1.491
H -1.379 4.502 0.211
C 0.248 -0.821 0.737
H 3.143 -1.981 0.732
O -1.956 2.062 0.690
O 2.386 0.518 -2.662
H -0.618 2.067 -1.720

### CNc1cc(OC(F)(F)F)cc2nncnc12, C9H7F3N4O

Rotational constants (GHz): 0.746, 0.307, 0.226

24
C9H7F3N4O
C -0.889 2.009 2.875
H -0.878 2.350 3.900
N -1.838 2.300 0.814
H 3.056 -1.852 0.487
N -0.077 1.030 2.536
C -1.043 1.293 0.367
F -0.900 -0.853 -4.736
C -1.135 -0.160 -3.638
F -2.420 -0.298 -3.319
H 1.159 -1.581 -0.968
H 2.979 -2.373 2.171
C 0.693 -0.409 0.774
N -1.761 2.656 2.066
N 1.554 -0.973 1.651
H -1.848 1.426 -1.625
C -0.148 0.656 1.248
H 1.485 -0.656 2.601
C 0.569 -0.781 -0.547
C -0.343 -0.116 -1.400
H 1.783 -2.965 1.010
O -0.309 -0.639 -2.683
C -1.148 0.909 -0.992
C 2.380 -2.100 1.308
F -0.922 1.127 -3.899

### CNc1cc(OC)c(S(=O)(=O)[C@@H]2CC[C@@H]2Cl)cc1F, C12H15ClFNO3S

Rotational constants (GHz): 0.515, 0.224, 0.195

34
C12H15ClFNO3S
H -3.378 -0.925 -2.911
H 0.232 0.035 -2.538
F -1.692 -0.493 3.542
C 0.717 0.597 0.395
H 2.615 0.836 4.170
O -2.862 0.792 -1.107
H 3.237 1.442 -1.458
C 2.853 1.106 -0.501
O 1.458 0.946 -0.684
C 0.463 -0.103 2.703
H 3.326 0.161 -0.228
H -2.209 1.006 -3.905
C -0.844 -0.115 -2.508
C -1.489 0.170 1.287
C -2.480 -1.191 -3.460
H 3.063 1.858 0.260
H 2.345 0.311 1.768
H -1.025 -0.061 -4.689
C -1.352 -1.573 -2.498
C -0.920 -0.138 2.491
H 3.008 -0.818 3.670
O -0.992 2.311 -1.677
Cl -1.760 -2.401 -0.984
S -1.453 1.015 -1.277
C -1.662 0.072 -3.817
H -2.706 -1.902 -4.249
H 0.287 -0.511 4.664
C 2.337 -0.215 4.282
C 1.277 0.275 1.630
H 2.481 -0.505 5.319
H -0.606 -2.195 -2.986
N 0.962 -0.462 3.923
C -0.671 0.548 0.222
H -2.560 0.127 1.152

### CNc1cc(OC)c(S(=O)(=O)[C@@H]2CC[C@H]2Cl)cc1F, C12H15ClFNO3S

Rotational constants (GHz): 0.480, 0.219, 0.211

34
C12H15ClFNO3S
H -2.293 2.792 -0.942
C 1.638 -1.650 -1.369
H 2.721 -1.111 0.388
C 0.157 1.455 3.885
H 0.466 -1.003 2.895
H -0.496 -2.636 -5.134
O 2.521 0.521 2.101
C 1.092 0.232 -0.010
H -1.797 0.534 4.261
C -0.556 -1.873 -4.363
C 0.023 0.531 -0.862
H -2.553 1.089 -1.387
F 2.413 -2.720 -1.652
C 0.580 -1.381 -2.246
C -0.393 -0.339 2.857
Cl -1.670 -1.163 1.942
H -0.193 2.443 4.161
H -0.501 -0.354 5.100
C -0.227 -0.270 -1.974
C 0.005 1.067 2.395
H -1.049 -0.046 -2.632
H 1.109 -2.848 -3.517
N 0.360 -2.215 -3.304
O -0.733 1.603 -0.537
H 1.181 1.310 4.221
C 1.898 -0.878 -0.271
O 1.631 2.581 1.046
H -1.504 2.132 -2.389
S 1.465 1.205 1.402
C -1.834 1.909 -1.373
C -0.748 0.247 4.230
H -1.582 -1.851 -3.994
H -0.801 1.589 1.889
H -0.328 -0.903 -4.813

### CNc1cc(OC/C=N/O)c(CO)c(CN)c1O, C11H17N3O4

Rotational constants (GHz): 0.559, 0.228, 0.169

35
C11H17N3O4
C 1.245 -1.438 0.229
C 0.134 1.116 0.424
H 2.959 1.509 2.027
H 2.454 3.734 2.277
C 1.892 -0.445 0.953
C 1.928 -2.775 0.087
O 3.100 -0.640 1.560
C -0.519 0.113 -0.294
C -2.264 1.633 -0.854
H 0.738 3.414 2.082
H -1.566 2.367 -1.271
C 1.728 3.175 1.694
H -0.290 2.103 0.505
H -2.488 1.903 0.179
H 1.269 -3.496 -0.393
N -4.597 1.999 -1.076
C -0.705 -2.231 -1.185
C -3.524 1.622 -1.646
H 0.159 -1.788 -2.867
N 2.436 -3.235 1.393
H 1.661 -3.430 2.015
H -1.713 -1.897 -1.420
C 1.338 0.839 1.069
H -6.408 2.244 -1.418
O -5.672 1.966 -1.968
C 0.009 -1.174 -0.393
O -1.710 0.335 -0.943
H 2.955 -4.096 1.284
H 2.794 -2.657 -0.568
N 2.006 1.767 1.837
H 1.778 3.513 0.653
H 3.177 -1.607 1.705
H -3.513 1.308 -2.686
O -0.006 -2.597 -2.379
H -0.787 -3.155 -0.613

### CNc1cc(OC/C=N\O)c(CO)c(CN)c1O, C11H17N3O4

Rotational constants (GHz): 0.559, 0.248, 0.176

35
C11H17N3O4
C 2.705 -0.145 3.297
N -2.182 2.174 -0.372
N -1.926 -1.958 -3.242
C -0.427 -0.737 -1.744
H 2.268 -2.079 -0.130
O 0.801 -3.423 -0.734
C 0.540 -0.997 -0.755
H 1.943 -2.203 -1.852
C -0.277 0.929 0.490
N 3.058 0.354 4.414
H -2.232 -2.586 -2.509
H 0.336 -3.401 0.106
C -1.251 1.165 -0.479
H 0.133 -2.437 -2.929
H 1.831 1.425 2.155
H -2.022 2.954 1.563
C 1.475 -2.167 -0.870
H 2.618 1.763 5.554
C -1.312 0.322 -1.599
H -1.999 -2.465 -4.114
O 1.548 -0.446 1.298
H 0.667 0.388 2.984
C 1.612 0.389 2.433
O 2.266 1.478 4.708
H -0.222 1.578 1.349
C -0.523 -1.573 -2.996
O -2.263 0.619 -2.534
H 3.254 -1.019 2.976
C 0.594 -0.152 0.353
H -0.993 3.765 0.373
H -2.448 -0.222 -3.004
H -2.653 2.373 -1.237
H -0.207 -0.968 -3.849
H -2.748 4.018 0.368
C -1.964 3.282 0.525